**Conformers of CC(C)[C@H]1CC[C@H](C(C)(C)C)C[C@@H]1C(=O)Oc1cc(CN)c(F)s1, calculated (gas phase, atoms numbered as in the SMILES, hydrogens last, ±0.1 kcal/mol)**

conformer,shape,ΔE (kcal/mol)
1,C1-C2-C4-C5 -73°; C6-C7-C8-C9 55°; C12-C13-C14-O15 -58°; C13-C14-O16-C17 179°; C14-O16-C17-C18 -179°; C2 on C4 equatorial; C8 on C7 equatorial; C14 on C13 equatorial,0.00
2,C1-C2-C4-C5 64°; C6-C7-C8-C9 -62°; C12-C13-C14-O15 -62°; C13-C14-O16-C17 180°; C14-O16-C17-C18 135°; C2 on C4 equatorial; C8 on C7 equatorial; C14 on C13 equatorial,0.57
3,C1-C2-C4-C5 64°; C6-C7-C8-C9 -64°; C12-C13-C14-O15 116°; C13-C14-O16-C17 -174°; C14-O16-C17-C18 -37°; C2 on C4 equatorial; C8 on C7 equatorial; C14 on C13 equatorial,1.16
4,C1-C2-C4-C5 -75°; C6-C7-C8-C9 174°; C12-C13-C14-O15 117°; C13-C14-O16-C17 177°; C14-O16-C17-C18 -87°; C2 on C4 equatorial; C8 on C7 equatorial; C14 on C13 equatorial,1.26
5,C1-C2-C4-C5 62°; C6-C7-C8-C9 173°; C12-C13-C14-O15 119°; C13-C14-O16-C17 -176°; C14-O16-C17-C18 -79°; C2 on C4 equatorial; C8 on C7 equatorial; C14 on C13 equatorial,2.24